## Effects of one substituent (computed, gas phase, 298.15 K, ±0.5 kcal/mol)

### Bond dissociation enthalpy

substituent     molecule         product                   bond dissociation enthalpy (kcal/mol)
dihydroxyboryl  OB(O)C#CCCF      OB(O)C#C[CH]CF + [H]      89.3
oxiranyl        FCCC#CC1CO1      FC[CH]C#CC1CO1 + [H]      89.7
phenoxy         FCCC#COc1ccccc1  FC[CH]C#COc1ccccc1 + [H]  89.8
ethyl           CCC#CCCF         CCC#C[CH]CF + [H]         89.9
methyl          CC#CCCF          CC#C[CH]CF + [H]          90.0
allyl           C=CCC#CCCF       C=CCC#C[CH]CF + [H]       90.1
H               C#CCCF           C#C[CH]CF + [H]           90.6

### Deprotonation enthalpy

substituent      molecule                         product                             deprotonation enthalpy (kcal/mol)
nitro            CSC(NC(=O)c1ccccc1)[N+](=O)[O-]  CS[C-](NC(=O)c1ccccc1)[N+](=O)[O-]  339.4
formyl           CSC(C=O)NC(=O)c1ccccc1           CS[C-](C=O)NC(=O)c1ccccc1           341.8
acetyl           CSC(NC(=O)c1ccccc1)C(C)=O        CS[C-](NC(=O)c1ccccc1)C(C)=O        345.6
cyano            CSC(C#N)NC(=O)c1ccccc1           CS[C-](C#N)NC(=O)c1ccccc1           347.0
carboxy          CSC(NC(=O)c1ccccc1)C(=O)O        CS[C-](NC(=O)c1ccccc1)C(=O)O        347.7
methylsulfonyl   CSC(NC(=O)c1ccccc1)S(C)(=O)=O    CS[C-](NC(=O)c1ccccc1)S(C)(=O)=O    348.2
methoxycarbonyl  COC(=O)C(NC(=O)c1ccccc1)SC       COC(=O)[C-](NC(=O)c1ccccc1)SC       349.4
carbamoyl        CSC(NC(=O)c1ccccc1)C(N)=O        CS[C-](NC(=O)c1ccccc1)C(N)=O        352.7